# Geometry (calculated, gas phase, Å, at the energy minimum)

39
C14H15BN3O4PS
C -6.34 0.45 0.02
P -5.44 1.93 -0.56
S 2.82 -1.31 1.48
C 0.01 -0.16 0.67
H -0.71 1.18 -2.92
C 4.88 -3.11 0.79
C 0.75 0.29 -1.61
O 1.97 -2.44 1.73
C 1.02 -0.19 -0.31
C 1.82 0.24 -2.55
H -6.64 3.26 1.05
N 3.01 -0.22 -2.30
H 1.66 0.60 -3.56
B -2.93 1.40 -1.31
H -7.40 0.69 0.10
H -4.05 2.20 -2.68
C -5.60 2.97 0.93
H -5.96 0.12 0.98
N 6.63 -1.87 1.34
C 2.35 -0.68 -0.13
H -2.01 0.37 1.08
O 2.81 -0.19 2.37
O -3.15 1.87 -2.57
C -0.52 0.80 -1.92
H -6.22 -0.35 -0.71
O -3.89 1.39 -0.32
H 5.61 -0.12 2.03
H 6.97 -3.83 0.56
H -5.27 2.43 1.81
H -5.00 3.87 0.81
H 4.26 -3.92 0.45
C 6.25 -3.09 0.84
H 0.20 -0.53 1.66
N 3.28 -0.69 -1.04
C 5.55 -1.11 1.62
C -1.52 0.84 -0.96
C -1.23 0.34 0.33
H 7.58 -1.59 1.50
C 4.44 -1.86 1.29
SMILES: CP(C)OB(O)c1ccc2c(S(=O)(=O)c3cc[nH]c3)nncc2c1

28
C12H13NO2
N -2.28 4.41 2.45
C -0.26 1.47 1.52
C 1.77 -3.23 -0.32
C 2.33 -3.00 -2.78
C -0.68 2.61 2.17
H 0.68 1.02 1.82
H 2.21 -3.03 0.65
C 0.85 -2.20 -0.88
H -3.28 4.58 2.43
H -0.07 3.04 2.95
H -2.85 1.07 -0.61
H 1.56 -4.26 -0.55
O 3.28 -2.45 -3.56
H -1.37 -0.73 -0.90
C -2.23 1.50 0.17
H -1.91 4.54 3.37
C -1.89 3.23 1.83
C 2.25 -2.37 -1.46
H 2.97 -1.59 -1.25
O 1.63 -3.91 -3.16
C -1.02 0.89 0.50
H -3.60 3.12 0.53
C 0.55 -0.97 -0.13
H 1.33 -0.60 0.53
H 3.25 -2.92 -4.40
C -0.62 -0.33 -0.22
C -2.66 2.66 0.82
H 0.06 -2.57 -1.52
SMILES: Nc1ccc(/C=C/[C@@H]2C[C@H]2C(=O)O)cc1

28
C12H13NO2
H -1.67 2.66 2.43
H 0.65 -2.87 0.42
C 0.53 1.29 3.10
H 0.88 -0.43 0.44
H -0.85 3.92 1.38
H -0.87 -2.70 -3.58
C 0.45 2.25 1.99
C 0.34 -2.30 -0.45
H -0.66 -0.25 -3.55
H 1.73 0.58 4.34
O -0.38 0.62 3.51
C 0.02 2.18 -0.55
C 0.21 1.32 -1.57
H 0.46 1.75 -2.54
C -0.15 -2.96 -1.57
C -0.38 -0.82 -2.67
H -0.90 -4.72 -2.26
C -0.88 2.91 1.73
C -0.51 -2.20 -2.69
H -0.90 0.87 0.94
H -0.31 -4.78 -0.70
O 1.77 1.23 3.63
H 0.17 3.23 -0.75
H 1.35 2.80 1.76
C -0.43 1.83 0.81
N -0.22 -4.35 -1.61
C 0.09 -0.14 -1.54
C 0.46 -0.91 -0.43
SMILES: Nc1ccc(/C=C\[C@@H]2C[C@H]2C(=O)O)cc1